(PbS)4 clusters by shape (from a machine-learned potential, ±0.017 eV), computed

shape       neighbours per atom  length × width × height (Å)  energy above the lowest (eV)
cube        3.0                  2.7 × 2.7 × 2.7              0.00
flat ring   2.0                  5.9 × 5.9 × 0.1              3.72
bent sheet  2.5                  6.0 × 3.2 × 2.3              1.41

Lowest (Å):
Pb (-0.06, -0.05, -0.05); S (-0.05, -0.07, 2.62); S (-0.06, 2.62, -0.05); Pb (-0.03, 2.60, 2.62); S (2.61, -0.07, -0.09); Pb (2.62, -0.07, 2.59); Pb (2.61, 2.60, -0.06); S (2.64, 2.60, 2.61)